**Calculated reaction energies (isolated molecules, 298.15 K, from a machine-learned potential, ±4 kJ/mol)**

reaction: ΔH (kJ/mol) | ΔG (kJ/mol) | log10 K
O=C(O)c1ccc(-c2ccccc2)nc1 + O[N+](=O)[O-] (nitric acid) -> O=C(O)c1ccc(-c2ccccc2[N+](=O)[O-])nc1 + O (water): -105.8 | -98.9 | 17.3
O=C(O)c1ccc(-c2ccccc2)nc1 + CN (methylamine) -> CNC(=O)c1ccc(-c2ccccc2)nc1 + O (water): -25.3 | -22.7 | 4.0
O=C(O)c1ccc(-c2ccccc2)nc1 + ClCl (chlorine) -> O=C(O)c1cnc(-c2ccccc2)c(Cl)c1 + Cl (hydrogen chloride): -105.1 | -102.6 | 18.0
O=C(O)c1ccc(-c2ccccc2)nc1 + O[N+](=O)[O-] (nitric acid) -> O=C(O)c1cnc(-c2ccccc2)cc1[N+](=O)[O-] + O (water): -87.9 | -81.4 | 14.3
COc1cnccn1 + ClCl (chlorine) -> ClCOc1cnccn1 + Cl (hydrogen chloride): -120.7 | -118.7 | 20.8
COc1cnccn1 + ClCl (chlorine) -> COc1cnc(Cl)cn1 + Cl (hydrogen chloride): -121.4 | -119.6 | 20.9
COc1cnccn1 + O[N+](=O)[O-] (nitric acid) -> COc1nccnc1[N+](=O)[O-] + O (water): -97.1 | -93.3 | 16.3
COc1cnccn1 + O[N+](=O)[O-] (nitric acid) -> COc1cncc([N+](=O)[O-])n1 + O (water): -113.4 | -108.1 | 18.9
Nc1ccc(C=Cc2ccccc2)cc1 + Cl (hydrogen chloride) -> Nc1ccc(C(Cl)Cc2ccccc2)cc1: -43.8 | 3.1 | -0.5
Nc1ccc(C=Cc2ccccc2)cc1 + BrBr (bromine) -> Nc1ccc(C(Br)C(Br)c2ccccc2)cc1: -95.8 | -45.3 | 7.9
Nc1ccc(C=Cc2ccccc2)cc1 + Cl (hydrogen chloride) -> Nc1ccc(CC(Cl)c2ccccc2)cc1: -42.6 | 4.1 | -0.7
Nc1ccc(C=Cc2ccccc2)cc1 + ClCl (chlorine) -> Nc1ccc(C=Cc2ccccc2Cl)cc1 + Cl (hydrogen chloride): -122.3 | -118.9 | 20.8
CCOc1ccccc1C(C)c1cnnc2nsnc12 + C (methane) -> CC (ethane) + COc1ccccc1C(C)c1cnnc2nsnc12: 27.6 | 23.5 | -4.1
CCOc1ccccc1C(C)c1cnnc2nsnc12 + O[N+](=O)[O-] (nitric acid) -> CCOc1c(C(C)c2cnnc3nsnc23)cccc1[N+](=O)[O-] + O (water): -96.3 | -88.7 | 15.5
CCOc1ccccc1C(C)c1cnnc2nsnc12 + ClCl (chlorine) -> CC(c1ccccc1OCCCl)c1cnnc2nsnc12 + Cl (hydrogen chloride): -109.1 | -105.7 | 18.5